Calculated reaction thermochemistry (gas phase, 298.15 K, ±2 kJ/mol):

reaction	type	heat of reaction (kJ/mol)	ΔG (kJ/mol)
Brc1ccoc1 + chlorine (ClCl) → Clc1cc(Br)co1 + hydrogen chloride (Cl)	chlorination of the aromatic ring	-109.0	-107.2
Brc1ccoc1 + nitric acid (O[N+](=O)[O-]) → O=[N+]([O-])c1occc1Br + water (O)	nitration of the aromatic ring with nitric acid	-93.1	-87.6
Brc1ccoc1 + hydrogen chloride (Cl) → Clc1ccoc1 + hydrogen bromide (Br)	exchange of bromine for chlorine	6.2	6.2
Brc1ccoc1 + chlorine (ClCl) → Clc1occc1Br + hydrogen chloride (Cl)	chlorination of the aromatic ring	-108.5	-106.7
Brc1ccoc1 + nitric acid (O[N+](=O)[O-]) → O=[N+]([O-])c1cocc1Br + water (O)	nitration of the aromatic ring with nitric acid	-96.7	-91.3
C=C(C)CCCBr + ammonia (N) → C=C(C)CCCN + hydrogen bromide (Br)	exchange of bromine for amino	26.5	28.7
C=C(C)CCCBr + hydrogen bromide (Br) → CC(CBr)CCCBr	addition of hydrogen bromide to the C=C bond	-60.9	-16.0
C=C(C)CCCBr + methane (C) → C=C(C)CCC + bromomethane (CBr)	exchange of groups with methane	21.4	14.5
C=C(C)CCCBr + water (O) → CC(CO)CCCBr	addition of water to the C=C bond	-22.9	23.3
C=C(C)CCCBr + chlorine (ClCl) → C=C(C)CC(Cl)CBr + hydrogen chloride (Cl)	chlorination of a saturated carbon	-124.5	-122.8
C=C(C)CCCBr + bromine (BrBr) → CC(Br)(CBr)CCCBr	addition of bromine to the C=C bond	-123.0	-72.2
C=C(C)CCCBr + water (O) → CC(C)(O)CCCBr	addition of water to the C=C bond	-52.3	-2.5
C=C(C)CCCBr + hydrogen chloride (Cl) → CC(CCl)CCCBr	addition of hydrogen chloride to the C=C bond	-51.7	-5.0
CNc1cnc(C)[nH]1 + chlorine (ClCl) → CNc1cnc(CCl)[nH]1 + hydrogen chloride (Cl)	chlorination of a saturated carbon	-113.1	-110.3
CNc1cnc(C)[nH]1 + chlorine (ClCl) → CNc1[nH]c(C)nc1Cl + hydrogen chloride (Cl)	chlorination of the aromatic ring	-120.8	-121.0
CNc1cnc(C)[nH]1 + chlorine (ClCl) → Cc1ncc(NCCl)[nH]1 + hydrogen chloride (Cl)	chlorination of a saturated carbon	-141.4	-139.6
CNc1cnc(C)[nH]1 + nitric acid (O[N+](=O)[O-]) → CNc1[nH]c(C)nc1[N+](=O)[O-] + water (O)	nitration of the aromatic ring with nitric acid	-146.5	-140.3
CCC1CC(F)OC1=O + chlorine (ClCl) → CCC1CC(F)(Cl)OC1=O + hydrogen chloride (Cl)	chlorination of a saturated carbon	-119.3	-116.6
CCC1CC(F)OC1=O + methane (C) → ethane (CC) + CC1CC(F)OC1=O	exchange of groups with methane	11.8	8.2
CCC1CC(F)OC1=O + chlorine (ClCl) → CCC1(Cl)CC(F)OC1=O + hydrogen chloride (Cl)	chlorination of a saturated carbon	-110.0	-106.1
CSC[N+](=O)[O-] + 3 hydrogen ([H][H]) → CSCN + 2 water (O)	reduction of the nitro group with hydrogen	-445.1	-431.0
CSC[N+](=O)[O-] + chlorine (ClCl) → CSC(Cl)[N+](=O)[O-] + hydrogen chloride (Cl)	chlorination of a saturated carbon	-99.9	-96.9
CSC[N+](=O)[O-] + chlorine (ClCl) → O=[N+]([O-])CSCCl + hydrogen chloride (Cl)	chlorination of a saturated carbon	-111.5	-107.9
CSC[N+](=O)[O-] + hydrogen peroxide (OO) → CS(=O)C[N+](=O)[O-] + water (O)	oxidation of the sulfur atom with hydrogen peroxide	-198.6	-192.5
CC(C)C=C=O + chlorine (ClCl) → CC(C)(Cl)C=C=O + hydrogen chloride (Cl)	chlorination of a saturated carbon	-134.9	-131.2
CC(C)C=C=O + methane (C) → CC=C=O + propane (CCC)	exchange of groups with methane	20.2	12.8
CC(C)C=C=O + methane (C) → ethane (CC) + CCC=C=O	exchange of groups with methane	19.3	14.6
CC(C)C=C=O + chlorine (ClCl) → CC(C=C=O)CCl + hydrogen chloride (Cl)	chlorination of a saturated carbon	-118.7	-117.0